Conformers, calculated (isolated molecules, atoms numbered as in the SMILES, hydrogens last, machine-learned potential, ±0.4 kJ/mol)

CCc1cccc(N(C)C)c1

conformer	shape	energy above the lowest (kJ/mol)
1	C1-C2-C3-C4 90°; C6-C7-N8-C9 162°	0.00
2	C1-C2-C3-C4 -87°; C6-C7-N8-C9 17°	0.03
3	C1-C2-C3-C4 79°; C6-C7-N8-C9 19°	0.12
4	C1-C2-C3-C4 -94°; C6-C7-N8-C9 3°	1.62

Oc1nc(Br)c[nH]1

conformer	shape	energy above the lowest (kJ/mol)
1	H8-O1-C2-N3 0°	0.00
2	H8-O1-C2-N3 -180°	27.67